Proton affinities, computed (isolated molecules, 298.15 K, ±0.6 kcal/mol)

CC(=O)NCOCO

ion formed,atom,proton affinity (kcal/mol)
CC(=[OH+])NCOCO,O,214.4

CC(=O)Oc1ccc2ccccc2n1

ion formed,atom,proton affinity (kcal/mol)
CC(=O)Oc1ccc2ccccc2[nH+]1,N,230.0

CC(C)C(N)c1cn(C(=O)N(C(=O)O)C(C)C)c(Cl)n1

ion formed,atom,proton affinity (kcal/mol)
CC(C)C([NH3+])c1cn(C(=O)N(C(=O)O)C(C)C)c(Cl)n1,N,231.5
CC(C)C(N)c1cn(C(=O)N(C(=O)O)C(C)C)c(Cl)[nH+]1,N,230.9
CC(C)C(N)c1cn(C(=O)N(C(O)=[OH+])C(C)C)c(Cl)n1,O,200.8
CC(C)C(N)c1cn(C(=[OH+])N(C(=O)O)C(C)C)c(Cl)n1,O,200.7